# Electron affinities of radicals (calculated, gas phase, 298.15 K, ±0.5 kcal/mol)

| radical | anion | electron affinity (kcal/mol) |
| --- | --- | --- |
| CN(C)CCC[CH]C(=O)N=[N+]=[N-] | CN(C)CCC[CH-]C(=O)N=[N+]=[N-] | 48.1 |